# Geometry and vibrations (computed, gas phase, Å, at the energy minimum)

## C/N=C(/C=O)CC(C)(C)C, C8H15NO

Frequencies (harmonic, cm-1): 52, 110, 126, 141, 170, 221, 247, 249, 303, 309, 319, 333, 370, 400, 418, 428, 496, 574, 636, 763, 843, 910, 936, 953, 957, 962, 1011, 1022, 1058, 1077, 1119, 1153, 1178, 1237, 1277, 1291, 1324, 1364, 1375, 1403, 1406, 1432, 1435, 1475, 1485, 1491, 1492, 1498, 1506, 1514, 1518, 1525, 1693, 1759, 2981, 3024, 3026, 3031, 3035, 3051, 3098, 3099, 3100, 3104, 3106, 3108, 3112, 3120, 3122
Zero-point energy: 137.9 kcal/mol
Entropy at 298.15 K (vibrations below 60 cm^-1 counted as 60): 437.4 J/(mol K)
Rotational constants (GHz): 1.513, 1.155, 0.781

25
C/N=C(/C=O)CC(C)(C)C C8H15NO
H 1.433 1.049 -1.842
C -0.295 -1.440 -0.629
C 1.713 1.485 0.884
H 0.677 -0.988 1.224
C -1.921 -1.824 1.065
C 0.541 1.376 -1.310
H 2.658 1.228 0.404
H 1.628 2.572 0.904
H -0.330 1.019 -1.861
H 0.511 2.466 -1.317
N -1.423 -1.936 -0.289
H -2.814 -1.200 1.049
H -1.217 -1.408 1.786
H -2.230 -2.815 1.390
C 0.535 0.870 0.131
O 1.143 -1.537 -2.540
H -1.634 0.870 0.296
C 0.706 -0.666 0.182
C -0.767 1.294 0.804
H -0.793 0.980 1.849
H 1.693 -0.910 -0.214
H 1.747 1.130 1.915
C 0.060 -1.755 -2.051
H -0.864 2.380 0.778
H -0.756 -2.240 -2.608

## CS(=O)(=O)[C@@H](C(=O)c1nnc[nH]1)n1ncnc1NN, C7H10N8O3S

Frequencies (harmonic, cm-1): 28, 48, 56, 72, 91, 107, 129, 142, 166, 171, 178, 213, 222, 241, 260, 278, 288, 314, 354, 379, 460, 507, 526, 558, 593, 629, 660, 665, 688, 714, 724, 736, 799, 852, 870, 879, 910, 911, 968, 974, 991, 992, 996, 1013, 1064, 1084, 1097, 1106, 1176, 1212, 1231, 1237, 1288, 1294, 1317, 1343, 1354, 1364, 1388, 1400, 1440, 1445, 1449, 1474, 1501, 1511, 1562, 1570, 1607, 1705, 1763, 3067, 3077, 3175, 3203, 3268, 3285, 3468, 3497, 3561, 3649
Zero-point energy: 132.4 kcal/mol
Entropy at 298.15 K (vibrations below 60 cm^-1 counted as 60): 566.1 J/(mol K)
Rotational constants (GHz): 0.424, 0.344, 0.241

29
CS(=O)(=O)[C@@H](C(=O)c1nnc[nH]1)n1ncnc1NN C7H10N8O3S
O 1.124 -0.909 -2.227
H -0.307 -2.851 2.727
H 4.370 -1.052 0.175
N -1.058 -0.843 2.645
H 2.819 -1.847 0.612
N -1.250 1.369 1.710
S 2.638 0.437 0.132
H -1.574 1.623 0.784
C 3.317 -1.172 -0.076
N -2.200 1.715 2.703
O 2.778 0.820 1.502
H -1.681 2.055 3.502
H 3.186 -1.476 -1.108
N 0.140 -0.383 0.866
N -1.460 -0.168 -3.129
H -3.376 0.347 -3.954
O 3.103 1.288 -0.922
C -2.663 0.454 -3.157
N 0.430 -1.694 1.157
C 0.449 -0.187 -1.532
H -1.046 -0.791 -3.801
N -1.695 1.058 -1.330
C -0.304 -1.899 2.227
H 0.562 1.382 -0.072
C -0.890 0.239 -1.968
C 0.845 0.329 -0.151
H -2.672 0.868 3.005
N -2.828 1.196 -2.087
C -0.758 0.092 1.766